Conformers, calculated (isolated molecules, atoms numbered as in the SMILES, hydrogens last, from a machine-learned potential, ±0.4 kJ/mol):

CN(C)/C(O)=C/C(=O)Cc1ccccc1:

conformer: shape | relative energy (kJ/mol)
1: C1-N2-C4-O5 -4°; N2-C4-O5-H22 -179°; C4-C6-C7-O8 0°; C6-C7-C9-C10 -4°; C7-C9-C10-C11 -90°; hydrogen bond O5-H···O8 1.45 Å | 0.00
2: C1-N2-C4-O5 -8°; N2-C4-O5-H22 -179°; C4-C6-C7-O8 -1°; C6-C7-C9-C10 -93°; C7-C9-C10-C11 -66°; hydrogen bond O5-H···O8 1.48 Å | 2.58
3: C1-N2-C4-O5 -178°; N2-C4-O5-H22 -180°; C4-C6-C7-O8 -1°; C6-C7-C9-C10 -87°; C7-C9-C10-C11 -58°; hydrogen bond O5-H···O8 1.48 Å | 2.77
4: C1-N2-C4-O5 6°; N2-C4-O5-H22 178°; C4-C6-C7-O8 -1°; C6-C7-C9-C10 -79°; C7-C9-C10-C11 115°; hydrogen bond O5-H···O8 1.49 Å | 3.15

COC(=O)[C@H]1CC[C@H](CCO)C1=O:

1: C1-O2-C3-O4 -3°; O2-C3-C5-C6 147°; C7-C8-C9-C10 -49°; C8-C9-C10-O11 -47°; C9-C10-O11-H27 -56° | 0.00
2: C1-O2-C3-O4 -3°; O2-C3-C5-C6 146°; C7-C8-C9-C10 168°; C8-C9-C10-O11 81°; C9-C10-O11-H27 -53°; hydrogen bond O11-H···O13 1.88 Å | 2.02
3: C1-O2-C3-O4 2°; O2-C3-C5-C6 -60°; C7-C8-C9-C10 -49°; C8-C9-C10-O11 -47°; C9-C10-O11-H27 -56° | 3.79
4: C1-O2-C3-O4 2°; O2-C3-C5-C6 -62°; C7-C8-C9-C10 168°; C8-C9-C10-O11 81°; C9-C10-O11-H27 -52°; hydrogen bond O11-H···O13 1.88 Å | 5.51